## Torsional profiles of O=C1NC(=O)[C@@H]([C@@H]2CO2)N1 (computed, isolated molecules, the rest relaxed at each angle, atoms numbered as in the SMILES, hydrogens last, ±0.4 kJ/mol)

| C4-C6-C7-C8 angle (degrees) | energy (kJ/mol) |
| --- | --- |
| 0 | 14 |
| 30 | 18 |
| 60 | 23 |
| 90 | 19 |
| 120 | 6 |
| 150 | 5 |
| 180 | 11 |
| 210 | 11 |
| 240 | 3 |
| 270 | 0 |
| 300 | 6 |
| 330 | 13 |